# Bonds broken and formed (calculated, isolated molecules, 298.15 K, bond dissociation enthalpies in kJ/mol, ±2 kJ/mol)

OCc1cnc(C(F)(F)F)cn1 + CCl (chloromethane) → C (methane) + OCc1cnc(C(F)(F)F)c(Cl)n1; broken H-C in OCc1cnc(C(F)(F)F)cn1 458.1, C-Cl in CCl (chloromethane) 349.7; formed H-C in C (methane) 438.0, C-Cl in OCc1cnc(C(F)(F)F)c(Cl)n1 377.8; ΔH 807.8 - 815.8 = -8.0 kJ/mol

CSN1CCOC(c2ccccc2)C1 + O (water) → CSN1CCOC(O)C1 + c1ccccc1 (benzene); broken C-C in CSN1CCOC(c2ccccc2)C1 421.8, O-H in O (water) 496.4; formed C-O in CSN1CCOC(O)C1 419.7, C-H in c1ccccc1 (benzene) 471.0; ΔH 918.2 - 890.7 = 27.5 kJ/mol